Computed isomers (gas phase, 298.15 K)

**C7H11F2NOS2 (±0.2 kcal/mol)**

| isomer | ΔH relative to the lowest isomer listed (kcal/mol) |
| --- | --- |
| NC(=O)[C@@H]1C[C@H](C(F)F)SC[C@@H]1S | 1.5 |
| NC(=O)[C@@H]1C[C@H](C(F)F)SC[C@H]1S | 0.2 |
| NC(=O)[C@@H]1C[C@@H](C(F)F)SC[C@@H]1S | 0.0 |

**C12H12N2O3 (±0.3 kcal/mol)**

| isomer | ΔH relative to the lowest isomer listed (kcal/mol) |
| --- | --- |
| C=CCCC(=O)/N=C\c1ccc([N+](=O)[O-])cc1 | 3.2 |
| C=CCCC(=O)/N=C/c1ccc([N+](=O)[O-])cc1 | 0.0 |

**C8H6N8O2S (±0.8 kcal/mol)**

| isomer | ΔH relative to the lowest isomer listed (kcal/mol) |
| --- | --- |
| O=S(=O)(Nc1nnc2ccnnc2n1)c1ncc[nH]1 | 35.0 |
| O=S(=O)(Nc1cnc2nccnc2n1)c1ncn[nH]1 | 0.0 |

**C9H18N2O3 (±0.6 kcal/mol)**

| isomer | ΔH relative to the lowest isomer listed (kcal/mol) |
| --- | --- |
| C[C@@H]1[C@@H](N)C[C@H]2[C@H](O)NCO[C@@]12CO | 25.4 |
| CC(=O)N[C@@H](CCN(C)C)CC(=O)O | 0.0 |

**C11H15N5O2 (±0.3 kcal/mol)**

| isomer | ΔH relative to the lowest isomer listed (kcal/mol) |
| --- | --- |
| NC(=O)n1nnnc1C(=O)[C@@H]1CCC[C@H]2CC[C@@H]21 | 6.2 |
| NC(=O)n1nnnc1C(=O)[C@@H]1CCC[C@@H]2CC[C@H]21 | 4.0 |
| NC(=O)n1nnnc1C(=O)[C@@H]1CCC[C@H]2CC[C@H]21 | 0.0 |
| NC(=O)n1nnnc1C(=O)[C@@H]1CCC[C@@H]2CC[C@@H]21 | 0.0 |

**C11H22FN3S (±0.3 kcal/mol)**

| isomer | ΔH relative to the lowest isomer listed (kcal/mol) |
| --- | --- |
| CS[C@@H]1NC[C@@H]2[C@H](CN)CCCC[C@@]2(F)N1 | 2.8 |
| CS[C@@H]1NC[C@H]2[C@@H](CN)CCCC[C@@]2(F)N1 | 1.9 |
| CS[C@@H]1NC[C@@H]2[C@H](CN)CCCC[C@]2(F)N1 | 1.6 |
| CS[C@@H]1NC[C@@H]2[C@@H](CN)CCCC[C@@]2(F)N1 | 0.0 |

**C6H10FN (±0.4 kcal/mol)**

| isomer | ΔH relative to the lowest isomer listed (kcal/mol) |
| --- | --- |
| FCC/N=C/C1CC1 | 29.6 |
| FC/N=C/CC1CC1 | 28.1 |
| N#CCCCCCF | 0.0 |

**C18H26N2OS (±0.3 kcal/mol)**

| isomer | ΔH relative to the lowest isomer listed (kcal/mol) |
| --- | --- |
| O[C@@H]1CCC[C@@H]1CSc1cc2c(c3c1CCCC3)NCNC2 | 1.2 |
| O[C@@H]1CCC[C@H]1CSc1cc2c(c3c1CCCC3)NCNC2 | 0.0 |